# Calculated bond lengths and angles of C1CN[C@@H]2CCC[C@]2(O[C@@H]2NCCS2)C1 (gas phase, atoms numbered as in the SMILES, hydrogens last)

| bond | length (Å) |
| --- | --- |
| C1-C2 | 1.524 |
| C2-N3 | 1.458 |
| N3-C4 | 1.458 |
| C4-C5 | 1.527 |
| C5-C6 | 1.548 |
| C6-C7 | 1.541 |
| C7-C8 | 1.529 |
| C8-O9 | 1.442 |
| O9-C10 | 1.386 |
| C10-N11 | 1.439 |
| N11-C12 | 1.453 |
| C12-C13 | 1.530 |
| C13-S14 | 1.807 |
| C8-C15 | 1.524 |
| C15-C1 | 1.526 |
| C8-C4 | 1.538 |
| S14-C10 | 1.885 |

| angle | value (degrees) |
| --- | --- |
| C2-C1-C15 | 110.2 |
| C1-C2-N3 | 113.3 |
| C2-N3-C4 | 112.7 |
| N3-C4-C5 | 110.6 |
| N3-C4-C8 | 113.4 |
| C5-C4-C8 | 103.2 |
| C4-C5-C6 | 105.7 |
| C5-C6-C7 | 105.8 |
| C6-C7-C8 | 105.3 |
| C7-C8-O9 | 110.7 |
| C7-C8-C15 | 116.0 |
| C7-C8-C4 | 102.8 |
| O9-C8-C15 | 110.3 |
| O9-C8-C4 | 103.2 |